**Heats of reaction (computed, gas phase, 298.15 K, ±1.8 to 4 kJ/mol)**

| reaction | type | reaction enthalpy (kJ/mol) | Gibbs energy of reaction (kJ/mol) |
| --- | --- | --- | --- |
| CC(=O)C1(C)CCCC1 + NO -> CC(=NO)C1(C)CCCC1 + O | oxime formation | -45.7 | -38.4 |
| CC(=O)C1(C)CCCC1 + ClCl -> CC(=O)C1(C)CCC(Cl)C1 + Cl | chlorination of a saturated carbon | -131.4 | -128.9 |
| N#CCC(=O)c1cccc(-c2ccccc2)c1 + CO -> COC(O)(CC#N)c1cccc(-c2ccccc2)c1 | addition of methanol to the carbonyl group | -42.7 | 12.3 |
| N#CCC(=O)c1cccc(-c2ccccc2)c1 + C#N -> N#CCC(O)(C#N)c1cccc(-c2ccccc2)c1 | addition of hydrogen cyanide to the carbonyl group | -34.2 | 13.4 |
| CN(C)C(N)CCC(=O)O -> CCC(N)N(C)C + O=C=O | loss of carbon dioxide | -21.8 | -68.0 |
| CN(C)C(N)CCC(=O)O + ClCl -> CN(C)C(N)C(Cl)CC(=O)O + Cl | chlorination of a saturated carbon | -122.1 | -121.5 |
| NC(C(=O)OCC(=O)O)[N+](=O)[O-] + CN -> CNC(=O)COC(=O)C(N)[N+](=O)[O-] + O | condensation of the acid with methylamine | -49.5 | -45.3 |
| NC(C(=O)OCC(=O)O)[N+](=O)[O-] -> COC(=O)C(N)[N+](=O)[O-] + O=C=O | loss of carbon dioxide | -40.6 | -87.1 |
| C#Cc1cccc(OCC(C)(C)C)c1 + C -> C#Cc1cccc(OCC(C)C)c1 + CC | exchange of groups with methane | 22.7 | 16.6 |
| C#Cc1cccc(OCC(C)(C)C)c1 + ClCl -> C#Cc1cccc(OCC(C)(C)CCl)c1 + Cl | chlorination of a saturated carbon | -120.0 | -116.2 |
| [N-]=[N+]=CCS + C -> C=[N+]=[N-] + CCS | exchange of groups with methane | 9.0 | 4.9 |
| [N-]=[N+]=CCS + C -> CC=[N+]=[N-] + CS | exchange of groups with methane | 13.4 | 3.6 |
| C=Cc1cccc2ccc(CC)cc12 + BrBr -> CCc1ccc2cccc(C(Br)CBr)c2c1 | addition of bromine to the C=C bond | -112.0 | -61.9 |
| C=Cc1cccc2ccc(CC)cc12 + Cl -> CCc1ccc2cccc(C(C)Cl)c2c1 | addition of hydrogen chloride to the C=C bond | -60.5 | -14.4 |
| ClCC=Cc1cccc(Cc2ccccc2)c1 + BrBr -> ClCC(Br)C(Br)c1cccc(Cc2ccccc2)c1 | addition of bromine to the C=C bond | -106.4 | -52.3 |
| ClCC=Cc1cccc(Cc2ccccc2)c1 + [H][H] -> ClCCCc1cccc(Cc2ccccc2)c1 | hydrogenation of the C=C bond | -117.0 | -77.4 |